## Calculated conformers (gas phase, atoms numbered as in the SMILES, hydrogens last, machine-learned potential, ±0.4 kJ/mol)

### C[C@H]1N(C)CCC[C@@]1(F)C(=O)Nc1ccncn1

{"conformer": "1", "shape": "C7-C8-C10-O11 40°; C8-C10-N12-C13 -178°; C10-N12-C13-C14 2°; C1 on C2 axial; C4 on N3 equatorial; F9 on C8 axial; C10 on C8 equatorial", "relative_energy_kj_per_mol": 0.0}
{"conformer": "2", "shape": "C7-C8-C10-O11 40°; C8-C10-N12-C13 -177°; C10-N12-C13-C14 1°; C1 on C2 axial; C4 on N3 axial; F9 on C8 axial; C10 on C8 equatorial", "relative_energy_kj_per_mol": 2.5}
{"conformer": "3", "shape": "C7-C8-C10-O11 -111°; C8-C10-N12-C13 179°; C10-N12-C13-C14 7°; hydrogen bond N12-H···N3 2.09 Å", "relative_energy_kj_per_mol": 10.0}

### C[C@H]1N[C@H](B(O)OC[C@H](O)C(=O)O)C[C@@H]1C(F)(F)F

{"conformer": "1", "shape": "N3-C4-B5-O6 149°; C4-B5-O6-H26 -4°; C4-B5-O7-C8 -164°; B5-O7-C8-C9 98°; O7-C8-C9-O10 -58°; hydrogen bond O10-H···O12 2.10 Å", "relative_energy_kj_per_mol": 0.0}
{"conformer": "2", "shape": "N3-C4-B5-O6 135°; C4-B5-O6-H26 -2°; C4-B5-O7-C8 164°; B5-O7-C8-C9 -119°; O7-C8-C9-O10 62°", "relative_energy_kj_per_mol": 3.5}
{"conformer": "3", "shape": "N3-C4-B5-O6 158°; C4-B5-O6-H26 -4°; C4-B5-O7-C8 -175°; B5-O7-C8-C9 -176°; O7-C8-C9-O10 -63°; hydrogen bond O10-H···O12 2.07 Å", "relative_energy_kj_per_mol": 5.7}
{"conformer": "4", "shape": "N3-C4-B5-O6 153°; C4-B5-O6-H26 -5°; C4-B5-O7-C8 -176°; B5-O7-C8-C9 167°; O7-C8-C9-O10 -68°", "relative_energy_kj_per_mol": 14.2}
{"conformer": "5", "shape": "N3-C4-B5-O6 -132°; C4-B5-O6-H26 6°; C4-B5-O7-C8 -15°; B5-O7-C8-C9 -105°; O7-C8-C9-O10 -169°; hydrogen bond N3-H···O12 2.19 Å; hydrogen bond O13-H···O10 1.90 Å", "relative_energy_kj_per_mol": 19.8}

### C[C@H]1N[C@H](B(O)OC[C@@H](O)C(=O)O)C[C@@H]1C(F)(F)F

{"conformer": "1", "shape": "N3-C4-B5-O6 141°; C4-B5-O6-H26 -5°; C4-B5-O7-C8 160°; B5-O7-C8-C9 -70°; O7-C8-C9-O10 -148°; hydrogen bond O10-H···O12 2.25 Å; hydrogen bond O13-H···N3 2.01 Å", "relative_energy_kj_per_mol": 0.0}
{"conformer": "2", "shape": "N3-C4-B5-O6 25°; C4-B5-O6-H26 1°; C4-B5-O7-C8 -178°; B5-O7-C8-C9 -179°; O7-C8-C9-O10 58°; hydrogen bond O10-H···O7 2.25 Å", "relative_energy_kj_per_mol": 6.3}
{"conformer": "3", "shape": "N3-C4-B5-O6 -122°; C4-B5-O6-H26 2°; C4-B5-O7-C8 -3°; B5-O7-C8-C9 -116°; O7-C8-C9-O10 -48°", "relative_energy_kj_per_mol": 12.2}
{"conformer": "4", "shape": "N3-C4-B5-O6 140°; C4-B5-O6-H26 177°; C4-B5-O7-C8 0°; B5-O7-C8-C9 -145°; O7-C8-C9-O10 177°; hydrogen bond O10-H···O12 2.13 Å", "relative_energy_kj_per_mol": 18.8}